# Geometry (calculated, isolated molecules, Å, at the energy minimum)

23
C6H12N2O3
H -0.675 2.842 -0.135
H -1.171 -0.961 -1.089
H -1.207 -3.216 -0.452
C 0.444 -2.363 0.623
H 0.725 0.268 -2.222
N 0.599 -1.168 -0.033
O 1.425 2.623 -1.524
H 2.378 2.567 -1.427
H -1.189 1.637 1.954
H 1.500 -0.732 0.089
C 0.112 2.259 0.357
C 0.114 0.723 -1.447
N 0.951 1.598 -0.637
H 0.293 0.677 1.805
C -0.466 -0.348 -0.534
O -1.247 0.255 0.488
H -1.674 -2.299 0.980
O 1.385 -2.888 1.187
H 0.735 2.930 0.946
C -0.929 -2.982 0.576
H -0.705 1.284 -1.911
H -0.906 -3.897 1.158
C -0.494 1.191 1.247
SMILES: CC(=O)N[C@@H]1CN(O)CCO1

32
C12H16N2O2
C -0.032 0.180 -0.466
C -0.386 1.534 1.465
H 0.696 -2.291 0.573
H 0.303 2.116 -2.844
H 0.564 -0.051 -5.123
C -0.079 -2.178 1.317
C 0.882 1.255 -1.026
H 2.242 0.468 -5.223
H 1.913 1.035 -0.731
N 0.015 0.223 0.990
C -1.517 -0.774 2.638
O 0.493 2.530 -0.570
N 0.801 1.333 -2.460
C -2.006 -1.905 3.290
C 1.289 0.666 -4.742
H -0.276 1.574 2.548
C -1.547 -3.169 2.958
H -2.759 -1.785 4.057
H 1.546 2.424 1.199
H -1.909 0.195 2.907
C -0.580 -3.296 1.963
H -1.929 -4.043 3.465
H 0.952 1.670 -4.987
C 0.521 2.580 0.849
H 0.195 3.580 1.124
H -1.052 0.364 -0.837
H -0.201 -4.273 1.697
H 0.308 -0.783 -0.833
H -1.432 1.760 1.211
O 2.082 -0.487 -2.797
C 1.445 0.445 -3.258
C -0.543 -0.896 1.645
SMILES: CC(=O)N[C@@H]1CN(c2ccccc2)CCO1

23
C7H11N3O2
C -3.035 -1.930 0.341
C 0.283 0.872 1.112
N -0.749 -1.137 0.346
H -0.361 0.857 -1.489
C 1.763 0.997 -1.285
C 2.935 0.111 -1.085
N 0.324 -0.260 0.185
O 1.780 2.069 -0.373
C -2.053 -0.808 0.117
H -0.565 1.530 0.902
C 0.464 0.205 -1.190
H 0.506 -0.660 -1.850
H -2.568 -2.850 0.684
H -3.559 -2.118 -0.593
O -2.394 0.304 -0.242
C 1.588 1.627 0.968
H 0.196 0.481 2.125
H 1.847 1.439 -2.276
H -0.499 -2.069 0.621
H 2.426 0.992 1.268
H -3.767 -1.602 1.075
N 3.854 -0.575 -0.939
H 1.583 2.527 1.577
SMILES: CC(=O)NN1CCO[C@@H](C#N)C1

27
C8H14N2O3
C -1.645 0.124 -0.639
H 0.262 -0.596 -3.164
H 4.169 0.352 2.393
H -0.300 -0.720 0.819
H -4.129 -2.263 -0.039
C -2.863 -0.561 -0.038
O -1.169 -0.619 -1.743
H 3.387 1.947 2.353
H -1.952 1.125 -0.968
O 2.083 -0.900 1.356
H 1.910 0.709 -1.772
O -3.459 -0.004 0.857
H -2.420 -2.602 -0.447
C 3.224 0.879 2.484
H -0.338 1.011 -2.691
H 1.724 2.205 0.917
H -3.443 -1.843 -1.639
H 2.834 0.699 3.484
C -0.045 0.022 -2.324
N 0.582 0.932 -0.187
N 1.584 1.226 0.743
C -0.568 0.268 0.428
C -3.252 -1.908 -0.569
H -0.947 0.890 1.236
H 1.434 -0.829 -1.013
C 1.084 0.159 -1.323
C 2.254 0.298 1.484
SMILES: CC(=O)NN1CCO[C@@H](C(C)=O)C1